**Calculated conformers (isolated molecules, atoms numbered as in the SMILES, hydrogens last, from a machine-learned potential, ±0.4 kJ/mol)**

C#C[C@@H]1C[N@@]1CF

| conformer | shape | relative energy (kJ/mol) |
| --- | --- | --- |
| 1 | C4-N5-C6-F7 34° | 0.00 |
| 2 | C4-N5-C6-F7 -88° | 12.65 |
| 3 | C4-N5-C6-F7 155° | 12.77 |

13
C#C[C@@H]1C[N@@]1CF conformer 1, 0.00 kJ/mol
C 0.9294 0.6276 -2.8302
C 0.6513 0.1894 -1.7429
C 0.3220 -0.3605 -0.4523
C -1.0951 -0.6277 -0.0602
N -0.3822 0.5141 0.4841
C 0.0217 0.4634 1.8469
F 0.3747 -0.8187 2.2778
H 1.1725 1.0220 -3.7849
H 1.0543 -1.0327 -0.0259
H -1.8806 -0.3820 -0.7583
H -1.2592 -1.4778 0.5865
H -0.8048 0.7886 2.4741
H 0.8960 1.0944 1.9854

13
C#C[C@@H]1C[N@@]1CF conformer 2, 12.65 kJ/mol
C 1.4585 -1.5919 2.1610
C 0.8326 -1.1478 1.2325
C 0.0897 -0.6444 0.1063
C 0.7463 0.1081 -0.9963
N -0.0585 0.8133 -0.0078
C -1.3640 1.1929 -0.4706
F -1.2758 2.4210 -1.0759
H 2.0095 -1.9715 2.9849
H -0.7715 -1.2389 -0.1766
H 1.8064 0.2978 -0.9370
H 0.3316 -0.0099 -1.9898
H -1.7710 0.4954 -1.2140
H -2.0338 1.2759 0.3833

13
C#C[C@@H]1C[N@@]1CF conformer 3, 12.77 kJ/mol
C -2.2781 1.9908 -0.3205
C -1.4139 1.1542 -0.3862
C -0.3986 0.1391 -0.4913
C -0.4913 -1.1282 0.2816
N 0.4497 -0.0888 0.6861
C 1.8106 -0.4072 0.3584
F 2.5254 0.7571 0.2449
H -3.0297 2.7373 -0.2535
H 0.0982 0.0788 -1.4526
H -1.3235 -1.2761 0.9517
H -0.0920 -2.0186 -0.1894
H 1.9051 -0.9407 -0.5963
H 2.2382 -0.9977 1.1672

C#C[C@@H]1C[N@]1CF

| conformer | shape | relative energy (kJ/mol) |
| --- | --- | --- |
| 1 | C4-N5-C6-F7 -18° | 0.00 |
| 2 | C4-N5-C6-F7 91° | 4.08 |

13
C#C[C@@H]1C[N@]1CF conformer 1, 0.00 kJ/mol
C -0.3050 1.1242 2.2580
C -0.0326 0.2375 1.4886
C 0.2438 -0.8651 0.6029
C 1.2211 -0.7258 -0.5177
N -0.2002 -0.8467 -0.7941
C -0.9006 0.2896 -1.2991
F -0.2432 1.5000 -1.1035
H -0.5317 1.9192 2.9236
H 0.1389 -1.8392 1.0596
H 1.6673 0.2499 -0.6404
H 1.8235 -1.5769 -0.7981
H -1.8677 0.3624 -0.8061
H -1.0136 0.1709 -2.3738

13
C#C[C@@H]1C[N@]1CF conformer 2, 4.08 kJ/mol
C 2.3594 -0.5643 -0.7143
C 1.2986 0.0065 -0.7603
C 0.0283 0.6859 -0.8517
C -0.5447 1.3442 0.3545
N -1.1694 0.1459 -0.1871
C -0.9633 -1.0513 0.5816
F -1.9962 -1.1551 1.4817
H 3.2965 -1.0612 -0.6693
H -0.1838 1.1126 -1.8213
H 0.0161 1.2403 1.2750
H -1.1130 2.2544 0.2405
H -0.9965 -1.9115 -0.0840
H -0.0320 -1.0465 1.1546

COC(=O)[C@@H]1CC[C@@H](O)C1

| conformer | shape | relative energy (kJ/mol) |
| --- | --- | --- |
| 1 | C1-O2-C3-O4 -1°; O2-C3-C5-C6 -86°; C7-C8-O9-H20 -63° | 0.00 |
| 2 | C1-O2-C3-O4 1°; O2-C3-C5-C6 -158°; C7-C8-O9-H20 -61° | 1.15 |
| 3 | C1-O2-C3-O4 1°; O2-C3-C5-C6 -160°; C7-C8-O9-H20 174° | 1.26 |
| 4 | C1-O2-C3-O4 0°; O2-C3-C5-C6 54°; C7-C8-O9-H20 174° | 4.09 |
| 5 | C1-O2-C3-O4 -2°; O2-C3-C5-C6 -78°; C7-C8-O9-H20 -175° | 4.70 |

C=C[C@@H](OC(=O)CC=O)c1ccc(N)cc1

| conformer | shape | relative energy (kJ/mol) |
| --- | --- | --- |
| 1 | C1-C2-C3-O4 -1°; C2-C3-O4-C5 -154°; C3-O4-C5-O6 4°; O4-C5-C7-C8 -168°; C5-C7-C8-O9 138° | 0.00 |
| 2 | C1-C2-C3-O4 -1°; C2-C3-O4-C5 -151°; C3-O4-C5-O6 2°; O4-C5-C7-C8 144°; C5-C7-C8-O9 -146° | 0.17 |
| 3 | C1-C2-C3-O4 121°; C2-C3-O4-C5 -159°; C3-O4-C5-O6 5°; O4-C5-C7-C8 -161°; C5-C7-C8-O9 140° | 2.86 |
| 4 | C1-C2-C3-O4 121°; C2-C3-O4-C5 -158°; C3-O4-C5-O6 4°; O4-C5-C7-C8 -166°; C5-C7-C8-O9 138° | 3.09 |
| 5 | C1-C2-C3-O4 121°; C2-C3-O4-C5 -157°; C3-O4-C5-O6 4°; O4-C5-C7-C8 174°; C5-C7-C8-O9 -139° | 3.74 |